Enthalpies of isomers (computed, gas phase, 298.15 K, from a machine-learned potential, ±0.3 kcal/mol):

C6H15N3O2

isomer: ΔH relative to the lowest isomer listed (kcal/mol)
COCN(C)[C@@]1(N)CNCO1: 26.2
CN(C)CNC(=O)[C@@H](N)CO: 0.0
CN(C)[C@@H](N)C(=O)NCCO: 1.2
CN(C)[C@@H](N)C(=O)OCCN: 8.6
CCO[C@@]1(N)C[C@H](O)NCN1: 1.6
CN(C)COC(=O)[C@@H](N)CN: 4.4
CN(C)N[C@@H](C(=O)O)N(C)C: 26.2
CN(C)[C@@H]1NCC[C@H](NO)O1: 49.2

C6H10O

C=C[C@@H]1C[C@@H]1OC: 10.3
C1C[C@@H](C2CC2)O1: 9.2
C=C[C@@H]1C[C@@H]1CO: 0.0

C18H22N2OS

C#C[C@@H]1CC[C@@H]2[C@H]1SCN[C@@H]2/C=C\c1c(CC)ccnc1O: 1.3
C#C[C@@H]1CC[C@H]2[C@@H]1SCN[C@@H]2/C=C/c1c(CC)ccnc1O: 4.2
C#C[C@@H]1CC[C@@H]2[C@H]1SCN[C@@H]2/C=C/c1c(CC)ccnc1O: 0.0
C#C[C@@H]1CC[C@@H]2[C@H]1SCN[C@H]2/C=C/c1c(CC)ccnc1O: 2.7